**Bond dissociation enthalpy by substituent (computed, gas phase, 298.15 K, machine-learned potential, ±0.5 kcal/mol)**

substituent     molecule            product                     bond dissociation enthalpy (kcal/mol)
phenyl          c1ccc(C2CCCCO2)cc1  c1ccc([C]2CCCCO2)cc1 + [H]  85.2
cyano           N#CC1CCCCO1         N#C[C]1CCCCO1 + [H]         88.4
dimethylamino   CN(C)C1CCCCO1       CN(C)[C]1CCCCO1 + [H]       93.0
methylsulfonyl  CS(=O)(=O)C1CCCCO1  CS(=O)(=O)[C]1CCCCO1 + [H]  94.5
bromo           BrC1CCCCO1          Br[C]1CCCCO1 + [H]          98.1

substituent  molecule                         product                                  bond dissociation enthalpy (kcal/mol)
tert-butyl   CC(C)(C)c1ccc(C(F)(F)F)cc1       CC(C)(C)c1[c]cc(C(F)(F)F)cc1 + [H]       111.9
nitrosooxy   O=NOc1ccc(C(F)(F)F)cc1           O=NOc1[c]cc(C(F)(F)F)cc1 + [H]           114.4
cyano        N#Cc1ccc(C(F)(F)F)cc1            N#Cc1[c]cc(C(F)(F)F)cc1 + [H]            115.2
carboxy      O=C(O)c1ccc(C(F)(F)F)cc1         O=C(O)c1[c]cc(C(F)(F)F)cc1 + [H]         115.6
nitrooxy     O=[N+]([O-])Oc1ccc(C(F)(F)F)cc1  O=[N+]([O-])Oc1[c]cc(C(F)(F)F)cc1 + [H]  115.6

substituent  molecule        product                  bond dissociation enthalpy (kcal/mol)
bromo        BrC1CCOCC1      BrC1[CH]COCC1 + [H]      97.6
aminomethyl  NCC1CCOCC1      NCC1[CH]COCC1 + [H]      100.5
carbamoyl    NC(=O)C1CCOCC1  NC(=O)C1[CH]COCC1 + [H]  100.9
hydroxy      OC1CCOCC1       OC1[CH]COCC1 + [H]       101.0
amino        NC1CCOCC1       NC1[CH]COCC1 + [H]       101.0